Conformers of Cc1cnsc1C(=O)c1nnc(C(C)(C)C)o1, computed (gas phase, atoms numbered as in the SMILES, hydrogens last, ±0.4 kJ/mol)

conformer,shape,energy above the lowest (kJ/mol)
1,S5-C6-C7-O8 178°; C6-C7-C9-N10 -3°; N11-C12-C13-C14 -1°,0.0
2,S5-C6-C7-O8 -28°; C6-C7-C9-N10 -16°; N11-C12-C13-C14 -2°,12.5
3,S5-C6-C7-O8 179°; C6-C7-C9-N10 -176°; N11-C12-C13-C14 119°,14.9
4,S5-C6-C7-O8 178°; C6-C7-C9-N10 168°; N11-C12-C13-C14 115°,15.2